Conformers (computed, gas phase, atoms numbered as in the SMILES, hydrogens last, from a machine-learned potential, ±0.1 kcal/mol):

**O=C(Nc1ccns1)N[C@H]1O[C@H]2CCC[C@@H]2[C@H]2CCC[C@@H]21**

conformer	shape	energy above the lowest (kcal/mol)
1	O1-C2-N3-C4 1°; C2-N3-C4-C5 -180°; O1-C2-N9-C10 -151°; C2-N9-C10-O11 -67°; N9 on C10 equatorial; C13 on C12 equatorial; C15 on C16 equatorial; C18 on C17 equatorial; C20 on C21 equatorial; hydrogen bond N3-H···O11 1.99 Å	0.00
2	O1-C2-N3-C4 3°; C2-N3-C4-C5 180°; O1-C2-N9-C10 -148°; C2-N9-C10-O11 -69°; N9 on C10 equatorial; C13 on C12 equatorial; C15 on C16 equatorial; C18 on C17 equatorial; C20 on C21 equatorial; hydrogen bond N3-H···O11 2.00 Å	0.01
3	O1-C2-N3-C4 1°; C2-N3-C4-C5 178°; O1-C2-N9-C10 17°; C2-N9-C10-O11 83°; N9 on C10 equatorial; C13 on C12 equatorial; C15 on C16 equatorial; C18 on C17 equatorial; C20 on C21 equatorial	0.99
4	O1-C2-N3-C4 5°; C2-N3-C4-C5 0°; O1-C2-N9-C10 -149°; C2-N9-C10-O11 -69°; N9 on C10 equatorial; C13 on C12 equatorial; C15 on C16 equatorial; C18 on C17 equatorial; C20 on C21 equatorial; hydrogen bond N3-H···O11 1.95 Å	1.82

**O=C(Nc1ccns1)N[C@H]1O[C@H]2CCC[C@@H]2[C@@H]2CCC[C@H]21**

conformer	shape	energy above the lowest (kcal/mol)
1	O1-C2-N3-C4 0°; C2-N3-C4-C5 178°; O1-C2-N9-C10 154°; C2-N9-C10-O11 68°; hydrogen bond N3-H···O11 1.98 Å	0.00
2	O1-C2-N3-C4 0°; C2-N3-C4-C5 -5°; O1-C2-N9-C10 153°; C2-N9-C10-O11 68°; hydrogen bond N3-H···O11 1.93 Å	2.10
3	O1-C2-N3-C4 12°; C2-N3-C4-C5 173°; O1-C2-N9-C10 -137°; C2-N9-C10-O11 -63°; hydrogen bond N3-H···O11 1.98 Å	2.18
4	O1-C2-N3-C4 3°; C2-N3-C4-C5 177°; O1-C2-N9-C10 15°; C2-N9-C10-O11 138°	2.89